# Tautomeric equilibria, calculated (gas phase, 298.15 K, from a machine-learned potential, ±0.5 kcal/mol)

tautomer A	tautomer B	ΔH (A to B) (kcal/mol)	ΔG (A to B) (kcal/mol)
CS(=O)(=O)c1nc(O)[nH]c1O	CS(=O)(=O)C1NC(=O)NC1=O	-22.2	-22.4
CS(=O)(=O)C1N=C(O)N=C1O	CS(=O)(=O)C1NC(=O)NC1=O	-26.1	-26.7
CS(=O)(=O)c1[nH]c(=O)[nH]c1O	CS(=O)(=O)C1NC(=O)NC1=O	-15.0	-15.1
CS(=O)(=O)C1N=C(O)NC1=O	CS(=O)(=O)C1NC(=O)NC1=O	-16.3	-16.3
CS(=O)C1N=C(O)N=C1O	CS(=O)C1NC(=O)NC1=O	-23.8	-24.6
CS(=O)c1nc(O)[nH]c1O	CS(=O)C1NC(=O)NC1=O	-24.1	-24.3
CS(=O)c1[nH]c(=O)[nH]c1O	CS(=O)C1NC(=O)NC1=O	-19.3	-19.1
CS(=O)c1[nH]c(O)nc1O	CS(=O)C1NC(=O)NC1=O	-27.1	-27.0
CSC1NC(=O)N=C1O	CSC1NC(=O)NC1=O	-15.1	-15.3
CSc1[nH]c(O)nc1O	CSC1NC(=O)NC1=O	-24.8	-24.5
CSC1N=C(O)N=C1O	CSC1NC(=O)NC1=O	-27.8	-27.9
CSc1nc(O)[nH]c1O	CSC1NC(=O)NC1=O	-27.5	-27.0
Cc1ccc(C2NC(O)=NC2=O)cc1	Cc1ccc(C2NC(=O)NC2=O)cc1	-18.0	-18.1
Cc1ccc(-c2[nH]c(=O)[nH]c2O)cc1	Cc1ccc(C2NC(=O)NC2=O)cc1	-18.3	-17.9
Cc1ccc(C2NC(=O)N=C2O)cc1	Cc1ccc(C2NC(=O)NC2=O)cc1	-15.4	-15.6
Cc1ccc(C2N=C(O)N=C2O)cc1	Cc1ccc(C2NC(=O)NC2=O)cc1	-27.8	-28.2
NCC1NC(O)=NC1=O	NCC1NC(=O)NC1=O	-17.3	-17.5
NCC1N=C(O)N=C1O	NCC1NC(=O)NC1=O	-26.0	-27.0
NCc1nc(O)[nH]c1O	NCC1NC(=O)NC1=O	-27.4	-27.7
NCc1[nH]c(O)nc1O	NCC1NC(=O)NC1=O	-26.7	-26.3
Nc1ccc(C2N=C(O)N=C2O)cc1	Nc1ccc(C2NC(=O)NC2=O)cc1	-28.1	-28.5
Nc1ccc(C2N=C(O)NC2=O)cc1	Nc1ccc(C2NC(=O)NC2=O)cc1	-16.4	-16.5
Nc1ccc(-c2nc(O)[nH]c2O)cc1	Nc1ccc(C2NC(=O)NC2=O)cc1	-27.4	-27.2
Nc1ccc(-c2[nH]c(O)nc2O)cc1	Nc1ccc(C2NC(=O)NC2=O)cc1	-23.2	-23.1
O=C1N=C(O)C(B(O)O)N1	O=C1NC(=O)C(B(O)O)N1	-18.7	-18.5
O=C1N=C(O)NC1B(O)O	O=C1NC(=O)C(B(O)O)N1	-15.8	-16.1
OB(O)C1N=C(O)N=C1O	O=C1NC(=O)C(B(O)O)N1	-27.9	-27.9
O=c1[nH]c(O)c(B(O)O)[nH]1	O=C1NC(=O)C(B(O)O)N1	-14.5	-13.9
O=C1N=C(O)NC1C(F)(F)F	O=C1NC(=O)C(C(F)(F)F)N1	-17.2	-17.5
Oc1nc(C(F)(F)F)c(O)[nH]1	O=C1NC(=O)C(C(F)(F)F)N1	-25.8	-25.9
O=C1N=C(O)C(C(F)(F)F)N1	O=C1NC(=O)C(C(F)(F)F)N1	-15.6	-15.6
Oc1nc(O)c(C(F)(F)F)[nH]1	O=C1NC(=O)C(C(F)(F)F)N1	-25.1	-25.0
O=C1N=C(O)NC1C(F)F	O=C1NC(=O)C(C(F)F)N1	-16.9	-17.1
Oc1nc(O)c(C(F)F)[nH]1	O=C1NC(=O)C(C(F)F)N1	-24.7	-24.2
Oc1nc(C(F)F)c(O)[nH]1	O=C1NC(=O)C(C(F)F)N1	-27.5	-27.5
O=C1N=C(O)C(C(F)F)N1	O=C1NC(=O)C(C(F)F)N1	-16.7	-16.8
Oc1nc(O)c(C2CC2)[nH]1	O=C1NC(=O)C(C2CC2)N1	-26.0	-25.8
O=C1N=C(O)NC1C1CC1	O=C1NC(=O)C(C2CC2)N1	-17.8	-18.4
Oc1nc(C2CC2)c(O)[nH]1	O=C1NC(=O)C(C2CC2)N1	-30.2	-30.0
O=C1N=C(O)C(C2CC2)N1	O=C1NC(=O)C(C2CC2)N1	-15.6	-16.1
Oc1nc(O)c(C2CCC2)[nH]1	O=C1NC(=O)C(C2CCC2)N1	-27.0	-26.7
O=C1NC(O)=NC1C1CCC1	O=C1NC(=O)C(C2CCC2)N1	-15.7	-15.8
OC1=NC(C2CCC2)C(O)=N1	O=C1NC(=O)C(C2CCC2)N1	-27.3	-27.8
O=c1[nH]c(O)c(C2CCC2)[nH]1	O=C1NC(=O)C(C2CCC2)N1	-23.4	-22.7
Oc1nc(CCl)c(O)[nH]1	O=C1NC(=O)C(CCl)N1	-29.1	-29.4
OC1=NC(CCl)C(O)=N1	O=C1NC(=O)C(CCl)N1	-27.7	-28.5
O=C1NC(O)=NC1CCl	O=C1NC(=O)C(CCl)N1	-15.3	-15.9
O=C1N=C(O)C(CCl)N1	O=C1NC(=O)C(CCl)N1	-16.4	-16.7